**Tautomeric equilibria, calculated (isolated molecules, 298.15 K, ±0.4 kcal/mol)**

{"tautomer_a": "OC(O)=C1CCCN1", "tautomer_b": "O=C(O)C1CCCN1", "delta_h_a_to_b_kcal_per_mol": -24.3, "delta_g_a_to_b_kcal_per_mol": -23.6}
{"tautomer_a": "OC(O)=C1CCCNC1", "tautomer_b": "O=C(O)C1CCCNC1", "delta_h_a_to_b_kcal_per_mol": -26.5, "delta_g_a_to_b_kcal_per_mol": -25.7}